**Bonds broken and formed, calculated (gas phase, 298.15 K, bond dissociation enthalpies in kJ/mol, ±3 kJ/mol)**

C=C(C)c1cc(-c2ccc(N)cc2)on1 + hydrogen ([H][H]) -> Nc1ccc(-c2ccno2)cc1 + propene (C=CC)
Broken: C-C in C=C(C)c1cc(-c2ccc(N)cc2)on1 500.5, H-H in hydrogen ([H][H]) 435.4
Formed: C-H in Nc1ccc(-c2ccno2)cc1 488.3, C-H in propene (C=CC) 450.4
ΔH = 935.9 - 938.7 = -2.8 kJ/mol